Reaction enthalpies from bond strengths, calculated (gas phase, 298.15 K, bond dissociation enthalpies in kJ/mol, machine-learned potential, ±2 kJ/mol)

C=C(COC=CC1CO1)P(C)C + chloromethane (CCl) → methane (C) + C=C(COC=CC1CO1)P(C)CCl: ΔH -8 kJ/mol
  broken: H-C in C=C(COC=CC1CO1)P(C)C 408, C-Cl in chloromethane (CCl) 350
  formed: H-C in methane (C) 438, C-Cl in C=C(COC=CC1CO1)P(C)CCl 328